# Geometry and vibrations (calculated, gas phase, Å, at the energy minimum)

## C#CC(=O)Oc1cnnc(F)c1, C7H3FN2O2

Frequencies (harmonic, cm-1): 34, 55, 100, 170, 219, 237, 268, 330, 396, 469, 483, 567, 600, 616, 667, 673, 711, 742, 748, 781, 875, 912, 929, 999, 1031, 1145, 1162, 1210, 1225, 1331, 1428, 1467, 1606, 1642, 1806, 2184, 3229, 3236, 3457
Zero-point energy: 2.463 eV
Entropy at 298.15 K (vibrations below 60 cm^-1 counted as 60): 417.6 J/(mol K)
Rotational constants (GHz): 2.707, 0.486, 0.432

15
C#CC(=O)Oc1cnnc(F)c1
C -0.29 -0.05 4.20
C -0.50 0.05 3.01
C -0.79 0.19 1.61
O -1.85 0.50 1.15
O 0.33 -0.09 0.87
C 0.25 0.03 -0.50
C -0.24 1.18 -1.14
N -0.22 1.31 -2.45
N 0.26 0.33 -3.22
C 0.71 -0.75 -2.64
F 1.19 -1.69 -3.44
C 0.75 -0.99 -1.26
H -0.11 -0.14 5.24
H -0.64 2.01 -0.58
H 1.14 -1.90 -0.85

## CC(C)(C)c1cc(Cc2ccccc2)n[nH]1, C14H18N2

Frequencies (harmonic, cm-1): 12, 20, 26, 51, 118, 150, 204, 229, 256, 276, 295, 301, 312, 339, 357, 367, 410, 430, 467, 485, 510, 572, 592, 627, 694, 708, 721, 732, 792, 811, 838, 849, 860, 918, 942, 948, 958, 965, 988, 1004, 1005, 1018, 1026, 1050, 1050, 1055, 1097, 1134, 1162, 1172, 1193, 1198, 1227, 1243, 1249, 1262, 1312, 1327, 1343, 1366, 1402, 1403, 1429, 1446, 1473, 1480, 1486, 1489, 1491, 1495, 1500, 1510, 1513, 1528, 1532, 1612, 1633, 1654, 3028, 3031, 3036, 3048, 3097, 3102, 3106, 3114, 3115, 3118, 3119, 3169, 3172, 3185, 3194, 3206, 3262, 3681
Zero-point energy: 7.965 eV
Entropy at 298.15 K (vibrations below 60 cm^-1 counted as 60): 513.2 J/(mol K)
Rotational constants (GHz): 1.121, 0.255, 0.243

34
CC(C)(C)c1cc(Cc2ccccc2)n[nH]1
C 1.64 -1.39 2.75
C 1.22 0.07 2.58
C 2.26 0.98 3.25
C -0.14 0.28 3.25
C 1.12 0.40 1.12
C 0.06 0.81 0.34
C 0.59 0.97 -0.96
C -0.12 1.37 -2.21
C -1.13 0.34 -2.66
C -0.71 -0.96 -2.95
C -1.62 -1.93 -3.36
C -2.98 -1.61 -3.47
C -3.40 -0.32 -3.18
C -2.48 0.65 -2.77
N 1.88 0.67 -0.99
N 2.18 0.33 0.28
H 0.92 -2.06 2.28
H 1.70 -1.64 3.81
H 2.62 -1.58 2.31
H 3.25 0.85 2.81
H 2.33 0.75 4.31
H 1.97 2.03 3.14
H -0.89 -0.36 2.80
H -0.07 0.04 4.31
H -0.46 1.32 3.15
H -0.96 0.98 0.65
H 0.63 1.52 -2.99
H -0.63 2.32 -2.06
H 0.34 -1.21 -2.86
H -1.29 -2.93 -3.59
H -3.69 -2.35 -3.79
H -4.45 -0.06 -3.26
H -2.82 1.65 -2.54
H 3.12 0.07 0.50